# Proton affinities, calculated (isolated molecules, 298.15 K, machine-learned potential, ±0.4 kcal/mol)

## c1onc2c1NC2

ion formed	atom	proton affinity (kcal/mol)
c1o[nH+]c2c1NC2	N	206.4
c1onc2c1[NH2+]C2	N	204.5

## c1onc2c1NCN2

ion formed	atom	proton affinity (kcal/mol)
c1o[nH+]c2c1NCN2	N	217.5
c1onc2c1[NH2+]CN2	N	203.8
c1onc2c1NC[NH2+]2	N	201.5